Calculated reaction enthalpies from bond strengths (gas phase, 298.15 K, bond dissociation enthalpies in kcal/mol, machine-learned potential, ±0.6 kcal/mol):

C#Cc1cccc(C(=O)OCOC(C)=O)c1 + N (ammonia) → CC(=O)ON + C#Cc1cccc(C(=O)OC)c1; broken O-C in C#Cc1cccc(C(=O)OCOC(C)=O)c1 89.5, N-H in N (ammonia) 107.2; formed O-N in CC(=O)ON 57.0, C-H in C#Cc1cccc(C(=O)OC)c1 99.3; ΔH 196.7 - 156.3 = 40.4 kcal/mol

C#Cc1cccc(C(=O)OCc2ccccc2)c1 + [H][H] (hydrogen) → O=C(OCc1ccccc1)c1ccccc1 + C#C (acetylene); broken C-C in C#Cc1cccc(C(=O)OCc2ccccc2)c1 139.6, H-H in [H][H] (hydrogen) 104.1; formed C-H in O=C(OCc1ccccc1)c1ccccc1 112.9, C-H in C#C (acetylene) 133.2; ΔH 243.7 - 246.1 = -2.4 kcal/mol